## Computed geometry of COC(=O)c1cc(B(O)O)on1, C5H6BNO5 (isolated molecules, Å, at the energy minimum)

18
COC(=O)c1cc(B(O)O)on1 C5H6BNO5
H 0.293 1.676 4.461
H -1.024 -3.482 -1.964
C 0.030 0.157 0.386
O 0.182 0.991 2.572
O -0.557 -1.786 -0.282
H -0.270 -1.647 -4.686
H 0.406 1.005 -1.653
C 0.110 0.182 -1.029
O -0.146 -1.120 -3.894
H 1.518 2.371 3.362
N -0.365 -1.010 0.838
O 0.714 2.360 0.868
O -0.850 -3.099 -2.826
H -0.165 2.919 3.261
B -0.434 -1.809 -2.767
C 0.480 2.069 3.469
C -0.269 -1.067 -1.402
C 0.348 1.291 1.287

Rotational constants (GHz): 3.072, 0.418, 0.368